**Enthalpies of isomers, computed (gas phase, 298.15 K)**

C6H9ClO2S (±0.5 kcal/mol):

isomer: ΔH relative to the lowest isomer listed (kcal/mol)
C=C[C@H](Cl)OC(=O)CSC: 0.0
C[S@](=O)/C=C/C(=O)CCCl: 20.0
C=C[C@H](Cl)O/C=C/[S@](C)=O: 42.3

C13H23F2NO4S (±0.9 kcal/mol):

O=S(=O)(N[C@H]1CCO[C@@H]1C(O)(F)F)C1CCCCCCC1: 0.0
C[C@H]1C[C@](C)(S(N)(=O)=O)C[C@@H](/C(=C\C(F)F)CCO)CO1: 17.9

C7H14N2O2 (±0.2 kcal/mol):

CO[C@H]1CCNC[C@H]1/C=N/O: 0.0
CO[C@H]1CCNC[C@@H]1/C=N\O: 0.1
CO[C@H]1CCNC[C@@H]1/C=N/O: 0.2
CO[C@H]1CCNC[C@H]1/C=N\O: 0.3

C9H12N2 (±0.2 kcal/mol):

C/N=C(\C)c1ccc(N)cc1: 0.0
C/N=C(/C)c1ccc(N)cc1: 1.4

C7H5ClN2O2 (±0.2 kcal/mol):

OC/C=C/c1nnoc1C#CCl: 0.0
OC/C=C\c1nnoc1C#CCl: 1.3

C15H26N6O2 (±0.3 kcal/mol):

C=C[C@H]1CCC[C@@]1(/C=N/O)CN1C[C@H](N(N)C#N)[C@H](O)[C@@H]1NC: 0.0
C=C[C@H]1CCC[C@]1(/C=N\O)CN1C[C@@H](N(N)C#N)[C@@H](O)[C@H]1NC: 1.8
C=C[C@H]1CCC[C@]1(/C=N/O)CN1C[C@H](N(N)C#N)[C@@H](O)[C@@H]1NC: 3.5
C=C[C@H]1CCC[C@]1(/C=N\O)CN1C[C@@H](N(N)C#N)[C@@H](O)[C@@H]1NC: 4.7

C18H20F3NO (±0.3 kcal/mol):

C[C@H]1CCN([C@@H](C)c2ccc(OC(F)(F)F)c3ccccc23)C1: 0.0
C[C@H]1CCN([C@H](C)c2ccc(OC(F)(F)F)c3ccccc23)C1: 0.2

C17H19P (±0.8 kcal/mol):

Cc1ccc(/C=C/c2cccc(P(C)C)c2)cc1: 0.0
CP(C)/C=C/c1cccc(Cc2ccccc2)c1: 3.4